Distorted molecules, computed positions (Å) and forces (kcal/mol/Å, ±0.2). Atoms in the order of the SMILES, hydrogens last

CN(C)[C@@H](O)CC(=O)C[N+](=O)[O-]:

Energy above the relaxed shape: 272.6 kcal/mol

{"atoms": ["C", "N", "C", "C", "O", "C", "C", "O", "C", "N", "O", "O", "H", "H", "H", "H", "H", "H", "H", "H", "H", "H", "H", "H"],
 "positions": [[3.272, -0.497, 0.001], [1.732, -0.554, -0.349], [1.593, -0.546, -1.666], [1.045, 0.174, 0.407], [1.22, 1.634, -0.06], [-0.686, 0.019, 0.112], [-1.385, 0.88, 1.12], [-1.155, 1.773, 1.62], [-3.077, 0.473, 1.006], [-3.485, -0.671, 0.143], [-3.361, -0.267, -0.811], [-3.28, -1.846, 0.51], [3.234, -0.591, 1.118], [3.446, 0.484, -0.328], [3.561, -1.386, -0.473], [0.592, -0.851, -2.114], [1.986, 0.276, -2.452], [1.955, -1.365, -2.284], [1.04, 0.264, 1.342], [0.745, 2.209, 0.451], [-0.838, 0.183, -0.848], [-0.654, -1.19, 0.288], [-3.381, 1.158, 0.715], [-3.148, 0.155, 2.168]],
 "forces": [[-104.4, -12.8, 49.2], [149.7, -109.3, 24.7], [-45.7, -0.8, -206.2], [-199.3, 158.7, -136.3], [55.5, -57.6, -39.3], [139.2, -105.3, 137.9], [-167.9, -403.8, -287.6], [111.1, 371.9, 230.1], [220.6, -469.2, 350.7], [63.1, -133.0, 466.3], [4.4, 148.6, -550.6], [-33.0, -7.5, 7.3], [16.9, 3.1, -24.6], [37.3, 21.9, -12.6], [35.3, -13.1, -15.3], [1.3, 31.2, 31.2], [-18.8, -12.5, 58.5], [36.8, -23.4, 26.7], [30.6, -12.1, 177.0], [-42.0, 47.4, 49.5], [-25.3, 28.7, -95.7], [-29.1, 66.5, -3.1], [-218.9, 453.3, -179.4], [-17.5, 29.2, -58.4]]}

N#C[C@@H](S)CCCO:

Energy above the relaxed shape: 18.1 kcal/mol

{"atoms": ["N", "C", "C", "S", "C", "C", "C", "O", "H", "H", "H", "H", "H", "H", "H", "H", "H"],
 "positions": [[1.946, -0.745, 1.962], [1.052, -0.086, 1.634], [-0.058, 0.73, 1.145], [-0.21, 2.268, 2.103], [0.068, 0.984, -0.363], [0.269, -0.27, -1.21], [-0.879, -1.263, -1.161], [-1.208, -1.756, 0.077], [-0.973, 0.18, 1.354], [0.98, 2.769, 1.749], [-0.833, 1.513, -0.675], [0.908, 1.662, -0.522], [0.404, 0.042, -2.249], [1.194, -0.773, -0.917], [-0.733, -2.033, -1.922], [-1.823, -0.762, -1.376], [-0.26, -2.36, 0.328]],
 "forces": [[-1.1, 0.4, -0.4], [1.4, -0.7, 0.3], [0.1, 1.0, 0.3], [0.0, -0.1, 0.0], [-0.2, -0.3, -0.2], [0.9, -1.0, 2.8], [-24.0, 30.8, -35.8], [117.4, -90.4, 59.6], [-0.2, 0.2, -0.1], [0.1, 0.1, 0.0], [0.2, -0.3, 0.1], [0.0, 0.1, 0.1], [-0.4, -1.2, 0.5], [1.0, -0.1, 0.6], [1.3, -3.5, 2.3], [2.4, 9.0, -19.7], [-98.8, 55.9, -10.5]]}

C/C(=C\c1ccco1)N(C)C:

Energy above the relaxed shape: 93.3 kcal/mol

{"atoms": ["C", "C", "C", "C", "C", "C", "C", "O", "N", "C", "C", "H", "H", "H", "H", "H", "H", "H", "H", "H", "H", "H", "H", "H"],
 "positions": [[-0.093, -1.87, 0.773], [-0.102, -0.692, -0.289], [0.293, 0.617, -0.23], [0.862, 1.206, 0.983], [1.518, 2.303, 1.295], [2.081, 2.404, 2.457], [1.588, 1.15, 3.041], [0.982, 0.349, 2.132], [-0.686, -0.913, -1.705], [-1.922, -1.826, -1.624], [-0.953, 0.051, -2.636], [-0.915, -1.935, 1.215], [0.064, -2.767, 0.094], [0.752, -1.67, 1.38], [0.255, 1.394, -0.932], [1.728, 3.036, 0.467], [2.543, 3.152, 3.016], [1.762, 0.671, 4.0], [-2.877, -1.201, -1.191], [-1.895, -2.672, -0.964], [-2.16, -2.201, -2.53], [-1.594, 0.816, -2.347], [0.155, 0.468, -2.704], [-1.18, -0.384, -3.495]],
 "forces": [[154.6, 26.5, -177.4], [-40.1, 41.3, -83.4], [21.4, -19.0, 90.2], [-13.2, -103.0, 14.2], [-5.4, 107.0, -191.7], [-20.9, -115.5, 154.3], [48.2, 26.2, 6.6], [-7.2, 58.0, -9.1], [-38.7, -152.0, 117.9], [-12.6, 82.2, 87.0], [138.8, 74.1, 51.2], [-158.7, -10.3, 91.4], [-0.6, 17.9, 27.5], [10.8, -6.2, 15.8], [-12.9, 4.5, -34.8], [-13.0, -13.6, 20.6], [15.6, 23.0, 7.5], [-1.2, 6.3, -4.1], [46.1, -26.5, -26.6], [18.0, -4.9, 11.4], [-15.6, -18.9, -72.9], [-34.2, 36.8, 12.3], [-52.3, 4.4, -20.1], [-27.0, -38.3, -87.6]]}

O=C(/C=C\[C@@H](O)[N+](=O)[O-])CO:

Energy above the relaxed shape: 3.8 kcal/mol

{"atoms": ["O", "C", "C", "C", "C", "O", "N", "O", "O", "C", "O", "H", "H", "H", "H", "H", "H", "H"],
 "positions": [[1.526, 0.484, 0.021], [0.925, -0.279, 0.759], [-0.533, -0.519, 0.751], [-1.49, 0.057, 0.007], [-1.397, 1.145, -1.032], [-0.376, 2.029, -0.97], [-1.395, 0.373, -2.378], [-2.475, -0.064, -2.743], [-0.328, 0.227, -2.935], [1.705, -1.085, 1.765], [3.067, -0.803, 1.721], [-0.884, -1.368, 1.508], [-2.497, -0.32, 0.138], [-2.338, 1.689, -1.069], [0.455, 1.549, -0.792], [1.295, -0.872, 2.759], [1.513, -2.146, 1.562], [3.194, -0.175, 0.998]],
 "forces": [[-0.7, 0.3, -0.5], [-0.3, -2.7, 2.3], [-18.2, -40.7, 36.0], [-0.5, -2.9, 3.1], [0.1, 1.0, -0.4], [0.1, -0.3, 0.1], [0.4, -0.4, -0.5], [0.0, -0.1, 0.1], [-0.2, 0.2, 0.1], [-0.4, -0.2, 0.2], [0.7, 0.1, -0.2], [19.0, 45.1, -40.0], [-0.1, 0.3, -0.4], [0.4, -0.4, 0.2], [-0.3, 0.3, -0.1], [0.1, 0.0, -0.2], [0.0, 0.2, 0.0], [0.0, 0.0, 0.3]]}